Isomers, computed (isolated molecules, 298.15 K)

**C5H11NO4S (±0.2 kcal/mol)**

| isomer | relative enthalpy (kcal/mol) |
| --- | --- |
| COCN[C@@H](C(=O)O)[S@@](C)=O | 0.0 |
| COCN[C@@H](C(=O)O)[S@](C)=O | 1.2 |

**C18H23NO (±0.9 kcal/mol)**

| isomer | relative enthalpy (kcal/mol) |
| --- | --- |
| CO[C@@H]1CC[C@H](N)[C@@]1(C)Cc1ccc2ccccc2c1 | 0.0 |
| O[C@@H](c1ccnc2ccccc12)C1CCCCCCC1 | 2.5 |
| c1cc2cc(NC[C@@H]3CC[C@H]4CCC[C@@H]4C3)ccc2o1 | 3.7 |
| CC(C)c1ccc2ccccc2c1O[C@@H]1CCN(C)C1 | 7.8 |
| C(=C/[C@@]12CCNC[C@@H]1OC2)/[C@@H]1CCc2ccccc2C1 | 37.0 |
| CCO[C@@]12CC[C@@H]1C[C@H](/C=N/c1ccc3c(c1)CC3)C2 | 57.2 |

**C12H17N2O3P (±0.3 kcal/mol)**

| isomer | relative enthalpy (kcal/mol) |
| --- | --- |
| CP(C)[N@@]1C[C@H]1C(=O)c1ccc(N)c(O)c1CO | 0.0 |
| CP(C)[N@@]1C[C@@H]1C(=O)c1ccc(N)c(O)c1CO | 0.0 |